## Computed reaction energies (isolated molecules, 298.15 K, ±0.4 to 1 kcal/mol)

reaction                                                                                                             type                                             ΔH (kcal/mol)
C=C(C)C#N + bromine, BrBr ⇌ CC(Br)(C#N)CBr                                                                           addition of bromine to the C=C bond              -21.4
C=C(C)C#N + water, O ⇌ C=C(C)C(N)=O                                                                                  addition of water to the C≡N bond                -17.1
C=C(C)C#N + water, O ⇌ CC(C#N)CO                                                                                     addition of water to the C=C bond                -7.3
C=C(C)C#N + hydrogen chloride, Cl ⇌ CC(C)(Cl)C#N                                                                     addition of hydrogen chloride to the C=C bond    -11.5
C=C(C)C#N + hydrogen bromide, Br ⇌ CC(C)(Br)C#N                                                                      addition of hydrogen bromide to the C=C bond     -13.5
C=C(C)C#N + methane, C ⇌ propene, C=CC + acetonitrile, CC#N                                                          exchange of groups with methane                  4.1
C=C(C)C#N + water, O ⇌ CC(C)(O)C#N                                                                                   addition of water to the C=C bond                -9.6
C=C(C)C#N + hydrogen, [H][H] ⇌ CC(C)C#N                                                                              hydrogenation of the C=C bond                    -29.0
CC(=O)OCOC(=O)c1cccc(N(C)C)c1 + water, O ⇌ acetic acid, CC(=O)O + CN(C)c1cccc(C(=O)OCO)c1                            hydrolysis of the C(=O)-O bond                   -1.6
CC(=O)OCOC(=O)c1cccc(N(C)C)c1 + methane, C ⇌ ethane, CC + CN(C)c1cccc(C(=O)OCOC=O)c1                                 exchange of groups with methane                  10.5
CC(=O)OCOC(=O)c1cccc(N(C)C)c1 + nitric acid, O[N+](=O)[O-] ⇌ CC(=O)OCOC(=O)c1ccc([N+](=O)[O-])c(N(C)C)c1 + water, O  nitration of the aromatic ring with nitric acid  -24.5
CC(=O)OCOC(=O)c1cccc(N(C)C)c1 + nitric acid, O[N+](=O)[O-] ⇌ CC(=O)OCOC(=O)c1cccc(N(C)C)c1[N+](=O)[O-] + water, O    nitration of the aromatic ring with nitric acid  -19.7
CC(=O)OCOC(=O)c1cccc(N(C)C)c1 + methane, C ⇌ CC(=O)OCOC=O + Cc1cccc(N(C)C)c1                                         exchange of groups with methane                  11.5
CC(=O)OCOC(=O)c1cccc(N(C)C)c1 + chlorine, ClCl ⇌ CC(=O)OCOC(=O)c1ccc(Cl)c(N(C)C)c1 + hydrogen chloride, Cl           chlorination of the aromatic ring                -27.2
CC(=O)OCOC(=O)c1cccc(N(C)C)c1 + water, O ⇌ CC(=O)OCO + CN(C)c1cccc(C(=O)O)c1                                         hydrolysis of the C(=O)-O bond                   -1.4
CC(=O)OCOC(=O)c1cccc(N(C)C)c1 + chlorine, ClCl ⇌ CC(=O)OC(Cl)OC(=O)c1cccc(N(C)C)c1 + hydrogen chloride, Cl           chlorination of a saturated carbon               -28.0
CC(=O)ON1CCC(C(=O)O)C1 + methanol, CO ⇌ COC(=O)C1CCN(OC(C)=O)C1 + water, O                                           esterification with methanol                     -4.6
CC(=O)ON1CCC(C(=O)O)C1 + chlorine, ClCl ⇌ CC(=O)ON1CC(C(=O)O)CC1Cl + hydrogen chloride, Cl                           chlorination of a saturated carbon               -31.6
CC(=O)ON1CCC(C(=O)O)C1 + methylamine, CN ⇌ CNC(=O)C1CCN(OC(C)=O)C1 + water, O                                        condensation of the acid with methylamine        -8.9
CC(=O)ON1CCC(C(=O)O)C1 + methane, C ⇌ ethane, CC + O=CON1CCC(C(=O)O)C1                                               exchange of groups with methane                  9.4
CC(=O)ON1CCC(C(=O)O)C1 ⇌ CC(=O)ON1CCCC1 + carbon dioxide, O=C=O                                                      loss of carbon dioxide                           -5.0
CC(=O)ON1CCC(C(=O)O)C1 + chlorine, ClCl ⇌ CC(=O)ON1CC(Cl)C(C(=O)O)C1 + hydrogen chloride, Cl                         chlorination of a saturated carbon               -28.9
O=NC(CF)CCF + methane, C ⇌ CCC(CF)N=O + fluoromethane, CF                                                            exchange of groups with methane                  5.0
O=NC(CF)CCF + chlorine, ClCl ⇌ O=NC(CF)C(Cl)CF + hydrogen chloride, Cl                                               chlorination of a saturated carbon               -27.1
O=NC(CF)CCF + methane, C ⇌ CC(CCF)N=O + fluoromethane, CF                                                            exchange of groups with methane                  3.5
O=NC(CF)CCF + chlorine, ClCl ⇌ O=NC(CCF)C(F)Cl + hydrogen chloride, Cl                                               chlorination of a saturated carbon               -29.3